Calculated bond dissociation enthalpy by substituent (isolated molecules, 298.15 K, ±2 kJ/mol)

substituent,molecule,product,bond dissociation enthalpy (kJ/mol)
trifluoromethyl,O=C(NCF)NCC(F)(F)F,O=C(N[CH]C(F)(F)F)NCF + [H],399
formyl,O=CCNC(=O)NCF,O=C[CH]NC(=O)NCF + [H],332
chloro,O=C(NCF)NCCl,O=C(N[CH]Cl)NCF + [H],404
methoxycarbonyl,COC(=O)CNC(=O)NCF,COC(=O)[CH]NC(=O)NCF + [H],352
methylthio,CSCNC(=O)NCF,CS[CH]NC(=O)NCF + [H],389

substituent,molecule,product,bond dissociation enthalpy (kJ/mol)
aminomethyl,NCc1ccccc1F,NCc1c[c]ccc1F + [H],475
methylsulfonyl,CS(=O)(=O)c1ccccc1F,CS(=O)(=O)c1c[c]ccc1F + [H],478
tert-butyl,CC(C)(C)c1ccccc1F,CC(C)(C)c1c[c]ccc1F + [H],474
cyano,N#Cc1ccccc1F,N#Cc1c[c]ccc1F + [H],478
methoxycarbonyl,COC(=O)c1ccccc1F,COC(=O)c1c[c]ccc1F + [H],477

substituent,molecule,product,bond dissociation enthalpy (kJ/mol)
cyclopropyl,Cc1cccc(C(=O)NCC2CC2)c1,Cc1c[c]cc(C(=O)NCC2CC2)c1 + [H],471
H,CNC(=O)c1cccc(C)c1,CNC(=O)c1c[c]cc(C)c1 + [H],471
tert-butyl,Cc1cccc(C(=O)NCC(C)(C)C)c1,Cc1c[c]cc(C(=O)NCC(C)(C)C)c1 + [H],471
methoxycarbonyl,COC(=O)CNC(=O)c1cccc(C)c1,COC(=O)CNC(=O)c1c[c]cc(C)c1 + [H],472
methyl,CCNC(=O)c1cccc(C)c1,CCNC(=O)c1c[c]cc(C)c1 + [H],471